## Bond strengths (calculated, gas phase, 298.15 K, some bonds left out, ±0.02 eV)

### CCCC(N)=O

bond: radicals formed; bond dissociation enthalpy (eV)
N-H: CCCC([NH])=O + [H]; 4.854
C-H: [CH2]CCC(N)=O + [H]; 4.408
C-H: C[CH]CC(N)=O + [H]; 4.285
C-N: CCC[C]=O + [NH2]; 4.265
C-H: CC[CH]C(N)=O + [H]; 4.097
C-C: [CH3] + [CH2]CC(N)=O; 3.893
C-C: [CH2]CC + N[C]=O; 3.788
C-C: [CH2]C + [CH2]C(N)=O; 3.721

### O=C(O)CN[SiH3]

C-O: O=[C]CN[SiH3] + [OH]; 4.737
N-H: O=C(O)C[N][SiH3] + [H]; 4.515
N-Si: [NH]CC(=O)O + [SiH3]; 4.220
Si-H: O=C(O)CN[SiH2] + [H]; 3.924
C-N: [CH2]C(=O)O + [NH][SiH3]; 3.742
C-C: O=[C]O + [CH2]N[SiH3]; 3.669
C-H: O=C(O)[CH]N[SiH3] + [H]; 3.430

### C#CCC(C=C)N=C=O

C-H: [C]#CCC(C=C)N=C=O + [H]; 5.797
C-C: [C]#C + [CH2]C(C=C)N=C=O; 5.492
C-H: [CH]=CC(CC#C)N=C=O + [H]; 4.839
C-H: C#CCC([C]=C)N=C=O + [H]; 4.733
C-C: C#CC[CH]N=C=O + [CH]=C; 4.087
C-H: C#C[CH]C(C=C)N=C=O + [H]; 3.930
C-H: C#CC[C](C=C)N=C=O + [H]; 3.470
C-N: C#CC[CH]C=C + [N]=C=O; 3.403
C-C: C#C[CH2] + C=C[CH]N=C=O; 2.597

### CC(=O)NCSCC=O

N-H: CC(=O)[N]CSCC=O + [H]; 4.702
C-H: [CH2]C(=O)NCSCC=O + [H]; 4.264
C-N: C[C]=O + [NH]CSCC=O; 4.226
C-H: CC(=O)N[CH]SCC=O + [H]; 3.911
C-N: CC([NH])=O + [CH2]SCC=O; 3.902
C-H: CC(=O)NCSC[C]=O + [H]; 3.902
C-C: [CH3] + O=[C]NCSCC=O; 3.862
C-H: CC(=O)NCS[CH]C=O + [H]; 3.492
C-C: [CH2]SCNC(C)=O + [CH]=O; 3.336
C-S: [CH2]NC(C)=O + O=CC[S]; 3.022
C-S: CC(=O)NC[S] + [CH2]C=O; 2.976

### C1CC2OCOCC2N1

C-H: [CH]1CNC2COCOC12 + [H]; 4.307
C-H: C1C[C]2OCOCC2N1 + [H]; 4.279
C-H: [CH]1OCOC2CCNC12 + [H]; 4.192
C-H: [CH]1OCC2NCCC2O1 + [H]; 4.179
N-H: C1CC2OCOCC2[N]1 + [H]; 4.061
C-H: [CH]1CC2OCOCC2N1 + [H]; 4.035
C-H: C1CC2OCOC[C]2N1 + [H]; 3.973